**Calculated bond strengths (gas phase, 298.15 K, some bonds left out, from a machine-learned potential, ±0.02 eV)**

C1CC1C1CCN(C2CC2)C1:

bond,radicals formed,bond dissociation enthalpy (eV)
C-N,C1CC(C2CC2)C[N]1 + [CH]1CC1,3.838
C-H,[CH]1C(C2CC2)CCN1C1CC1 + [H],3.949
C-H,[CH]1CC(C2CC2)CN1C1CC1 + [H],3.953
C-H,C1CN(C2CC2)C[C]1C1CC1 + [H],4.094
C-C,[CH]1CC1 + [CH]1CCN(C2CC2)C1,4.180
C-H,[CH]1CN(C2CC2)CC1C1CC1 + [H],4.239
C-H,C1C[C]1N1CCC(C2CC2)C1 + [H],4.328
C-H,C1C[C]1C1CCN(C2CC2)C1 + [H],4.610
C-H,[CH]1CC1C1CCN(C2CC2)C1 + [H],4.716
C-H,[CH]1CC1N1CCC(C2CC2)C1 + [H],4.744

C1CCN(C2CC2)C1:

bond,radicals formed,bond dissociation enthalpy (eV)
C-N,C1CC[N]C1 + [CH]1CC1,3.829
C-H,[CH]1CCCN1C1CC1 + [H],3.957
C-H,[CH]1CCN(C2CC2)C1 + [H],4.230
C-H,C1CCN([C]2CC2)C1 + [H],4.325
C-H,[CH]1CC1N1CCCC1 + [H],4.743

C=CC1CCN(Br)C1:

bond,radicals formed,bond dissociation enthalpy (eV)
Br-N,C=CC1CC[N]C1 + [Br],1.949
C-H,C=C[C]1CCN(Br)C1 + [H],3.579
C-H,C=CC1[CH]CN(Br)C1 + [H],4.256
C-C,[CH]=C + BrN1C[CH]CC1,4.272
C-H,C=[C]C1CCN(Br)C1 + [H],4.697
C-H,[CH]=CC1CCN(Br)C1 + [H],4.831

C=CC1CCN(C(C)=O)C1:

bond,radicals formed,bond dissociation enthalpy (eV)
C-H,C=C[C]1CCN(C(C)=O)C1 + [H],3.640
C-C,C=CC1CCN([C]=O)C1 + [CH3],3.799
C-N,C=CC1CC[N]C1 + C[C]=O,3.921
C-H,C=CC1C[CH]N(C(C)=O)C1 + [H],3.942
C-H,C=CC1[CH]N(C(C)=O)CC1 + [H],3.964
C-H,[CH2]C(=O)N1CCC(C=C)C1 + [H],4.273
C-H,C=CC1[CH]CN(C(C)=O)C1 + [H],4.320
C-C,[CH]=C + CC(=O)N1C[CH]CC1,4.328
C-H,C=[C]C1CCN(C(C)=O)C1 + [H],4.706
C-H,[CH]=CC1CCN(C(C)=O)C1 + [H],4.850

C=CC1CCN(C(F)(F)F)C1:

bond,radicals formed,bond dissociation enthalpy (eV)
C-H,C=C[C]1CCN(C(F)(F)F)C1 + [H],3.589
C-H,C=CC1[CH]N(C(F)(F)F)CC1 + [H],4.084
C-H,C=CC1C[CH]N(C(F)(F)F)C1 + [H],4.084
C-N,C=CC1CC[N]C1 + F[C](F)F,4.101
C-C,[CH]=C + FC(F)(F)N1C[CH]CC1,4.273
C-H,C=CC1[CH]CN(C(F)(F)F)C1 + [H],4.300
C-H,C=[C]C1CCN(C(F)(F)F)C1 + [H],4.710
C-H,[CH]=CC1CCN(C(F)(F)F)C1 + [H],4.831
C-F,C=CC1CCN([C](F)F)C1 + [F],5.412

C=CC1CCN(C(N)=O)C1:

bond,radicals formed,bond dissociation enthalpy (eV)
C-H,C=C[C]1CCN(C(N)=O)C1 + [H],3.652
C-N,C=CC1CC[N]C1 + N[C]=O,3.853
C-H,C=CC1[CH]N(C(N)=O)CC1 + [H],3.942
C-H,C=CC1C[CH]N(C(N)=O)C1 + [H],3.950
C-N,C=CC1CCN([C]=O)C1 + [NH2],4.180
C-C,[CH]=C + NC(=O)N1C[CH]CC1,4.322
C-H,C=CC1[CH]CN(C(N)=O)C1 + [H],4.324
N-H,C=CC1CCN(C([NH])=O)C1 + [H],4.658
C-H,C=[C]C1CCN(C(N)=O)C1 + [H],4.683
C-H,[CH]=CC1CCN(C(N)=O)C1 + [H],4.832